Calculated positions (Å) and forces (kcal/mol/Å, ±0.2), distorted molecules. Atoms in the order of the SMILES, hydrogens last

CC#C[C@H]1COC(=O)[C@@H]1[Si](C)(C)C

Energy above the relaxed shape: 148.4 kcal/mol

atom,x (Å),y (Å),z (Å),Fx (kcal/mol/Å),Fy (kcal/mol/Å),Fz (kcal/mol/Å)
C1,2.830,-2.078,-2.678,-16.3,160.8,-45.0
C2,2.046,-1.712,-1.539,-49.6,30.4,85.3
C3,1.407,-1.344,-0.533,16.6,-37.5,-31.8
C4,0.558,-1.253,0.707,168.4,169.6,22.0
C5,1.378,-1.360,2.033,64.3,-75.2,-6.1
O6,0.937,-0.578,3.080,-49.9,37.5,-19.0
C7,0.154,0.604,2.427,115.5,-136.6,8.7
O8,-0.247,1.397,3.115,-65.3,104.8,74.9
C9,0.372,0.353,1.072,-41.2,13.8,-183.5
Si10,-1.243,0.970,0.047,10.4,73.4,9.9
C11,-1.361,0.548,-1.791,142.3,30.2,23.1
C12,-1.226,3.030,0.249,-64.3,-102.8,-190.8
C13,-2.704,0.436,1.007,-75.0,-158.3,-255.5
H14,2.828,-3.041,-2.817,5.9,-120.4,-21.8
H15,2.354,-1.517,-3.619,20.1,-33.4,39.8
H16,3.822,-1.624,-2.629,1.6,-10.3,3.6
H17,-0.262,-1.761,0.610,-109.0,-66.3,-0.1
H18,2.557,-1.187,1.928,-58.8,-7.9,-11.4
H19,1.219,-2.416,2.260,13.1,-2.4,19.3
H20,1.224,0.967,0.512,-34.9,-29.9,40.6
H21,-0.271,0.998,-2.321,-71.7,-24.7,33.0
H22,-2.138,0.889,-2.347,-54.4,25.7,-30.5
H23,-1.210,-0.482,-1.894,-1.1,-39.6,-8.7
H24,-1.289,3.308,1.157,3.5,50.7,145.5
H25,-0.421,3.294,-0.395,19.5,19.5,2.6
H26,-2.215,3.367,-0.337,46.6,-15.1,29.6
H27,-2.623,0.731,1.877,-0.1,57.2,202.4
H28,-2.815,-0.871,0.839,14.1,82.1,26.3
H29,-3.715,0.657,0.411,49.6,4.8,37.8

CN(/C=C/c1ccc(C(F)(F)F)cc1)C[SiH3]

Energy above the relaxed shape: 258.8 kcal/mol

atom,x (Å),y (Å),z (Å),Fx (kcal/mol/Å),Fy (kcal/mol/Å),Fz (kcal/mol/Å)
C1,1.991,-0.394,-2.771,73.2,-455.5,-60.2
N2,2.267,-0.752,-1.527,28.7,1.6,30.1
C3,1.328,-0.526,-0.674,-141.2,119.1,27.7
C4,0.205,0.330,-0.724,44.6,-36.2,-209.4
C5,-0.669,0.915,0.136,-60.6,12.5,119.3
C6,-2.026,1.417,-0.162,246.1,-110.5,-121.5
C7,-2.751,1.911,0.678,-171.1,66.9,264.4
C8,-2.558,1.871,2.160,119.7,-2.1,-62.4
C9,-3.421,2.454,3.257,68.3,65.6,-93.1
F10,-4.487,2.884,2.563,-15.7,13.7,42.1
F11,-3.649,1.518,4.056,-35.8,-30.2,73.9
F12,-2.818,3.623,4.023,-42.2,-71.5,-45.0
C13,-1.186,1.412,2.433,-161.5,63.2,69.2
C14,-0.352,0.903,1.616,-66.4,-10.5,-199.7
C15,2.962,-1.900,-1.138,158.3,-57.9,15.3
Si16,2.114,-3.624,-1.233,-79.7,67.9,-18.1
H17,0.921,-1.132,-3.235,41.3,39.2,30.2
H18,2.622,-1.152,-3.438,-10.5,64.6,15.7
H19,1.706,0.355,-3.067,-95.0,336.6,-111.1
H20,1.512,-0.540,0.279,44.3,-39.2,126.8
H21,-0.039,0.520,-2.067,3.0,-4.6,94.5
H22,-2.216,1.353,-1.153,-27.9,-3.9,-67.3
H23,-3.775,1.894,0.552,-50.1,29.7,-30.9
H24,-0.949,1.543,3.412,26.5,4.9,65.9
H25,0.590,0.890,1.748,151.1,-21.3,41.6
H26,3.621,-1.630,-0.135,-53.0,-22.4,-41.8
H27,4.064,-2.156,-1.726,-68.6,28.8,12.2
H28,0.962,-3.583,-0.319,-2.7,3.1,6.7
H29,1.306,-3.841,-2.524,26.4,1.9,10.1
H30,2.810,-4.666,-0.746,50.6,-53.5,14.4